# Isomers of C19H31ClN2OSi (computed, gas phase, 298.15 K, machine-learned potential, ±1.4 kJ/mol)

{"isomer": "C[Si](C)(CCC(=O)[C@@H]1CCC[C@H]2CCCC[C@H]2C1)n1cncc1Cl", "enthalpy_above_the_lowest_of_these_kj_per_mol": 18.7}
{"isomer": "C[Si](C)(CCC(=O)[C@@H]1CCC[C@@H]2CCCC[C@@H]2C1)n1cncc1Cl", "enthalpy_above_the_lowest_of_these_kj_per_mol": 7.0}
{"isomer": "C[Si](C)(CCC(=O)[C@@H]1CCC[C@@H]2CCCC[C@H]2C1)n1cncc1Cl", "enthalpy_above_the_lowest_of_these_kj_per_mol": 3.6}
{"isomer": "C[Si](C)(CCC(=O)[C@@H]1CCC[C@H]2CCCC[C@@H]2C1)n1cncc1Cl", "enthalpy_above_the_lowest_of_these_kj_per_mol": 0.0}